## Geometry of CN(C)[C@H]1CC[C@H](CC(=O)O)C1, C9H17NO2, calculated (gas phase, Å, at the energy minimum)

29
C9H17NO2
H -0.9614 -0.3398 1.9813
H -2.5457 -1.4710 0.5664
N 1.7793 -1.0353 -0.8717
H -0.2120 -2.3012 0.2987
C 2.6835 0.0580 -1.1882
C -1.1392 0.1526 1.0242
H 2.4329 0.5348 -2.1501
C -1.3889 2.3090 2.2934
O -1.9953 3.5163 2.2904
C -1.9905 1.3817 1.2751
H 2.9355 -2.3788 -1.9654
H 0.2628 1.4927 0.0062
C 1.8969 -2.0601 -1.8948
H -2.1512 1.9430 0.3526
H 1.0319 0.3512 1.0981
C 0.2273 0.4656 0.3741
H 2.6480 0.8167 -0.4102
H -2.9824 1.1070 1.6446
C -0.6164 -1.6414 -0.4732
H -1.5698 4.0314 2.9873
C 0.4105 -0.5484 -0.7731
C -1.7971 -0.8510 0.0740
O -0.4894 2.0433 3.0466
H -2.2935 -0.3198 -0.7438
H 1.2934 -2.9261 -1.6352
H 1.5794 -1.6969 -2.8861
H 3.7022 -0.3208 -1.2498
H 0.1212 -0.0693 -1.7278
H -0.8722 -2.2435 -1.3433

Rotational constants (GHz): 1.870, 0.446, 0.387